Electron affinities of radicals (computed, isolated molecules, 298.15 K, ±2 kJ/mol)

radical,anion,electron affinity (kJ/mol)
C=C(C)C(C)[O],C=C(C)C(C)[O-],199
C=C(C)C([O])CC=O,C=C(C)C([O-])CC=O,251
C=C(C)C(O)[CH]C=O,C=C(C)C(O)[CH-]C=O,228
C=C(C)C[C](O)C(N)=O,C=C(C)C[C-](O)C(N)=O,97
C=C(C)CC([O])C(N)=O,C=C(C)CC([O-])C(N)=O,266
C=C(C)CC(O)C([NH])=O,C=C(C)CC(O)C([NH-])=O,325